Distorted molecules, calculated positions (Å) and forces (eV/Å, ±0.009). Atoms in the order of the SMILES, hydrogens last

**O=C(O)[C@H](O)NCO**

Energy above the relaxed shape: 1.220 eV

{"atoms": ["O", "C", "O", "C", "O", "N", "C", "O", "H", "H", "H", "H", "H", "H", "H"],
 "positions": [[-0.982, 2.133, -0.514], [-0.896, 1.276, 0.414], [-1.836, 1.058, 1.204], [0.435, 0.473, 0.615], [1.429, 0.884, -0.33], [0.172, -0.872, 0.673], [-0.055, -1.514, -0.607], [1.058, -1.778, -1.412], [-2.479, 1.624, 1.088], [0.85, 0.74, 1.637], [1.012, 1.698, -0.903], [0.936, -1.381, 1.103], [-0.54, -2.468, -0.403], [-0.679, -0.829, -1.08], [1.489, -0.867, -1.423]],
 "forces": [[0.519, -2.078, 2.237], [3.478, 2.968, -5.313], [2.799, -5.702, 3.897], [0.425, 2.645, 1.623], [-1.926, 2.491, -2.07], [0.843, -2.692, -0.24], [-0.143, -1.002, 0.945], [1.131, 2.071, 0.464], [-5.377, 4.637, -1.153], [-0.704, 0.06, -0.977], [1.098, -2.816, 2.119], [-0.105, 0.201, 0.368], [-0.089, 0.115, -0.27], [-1.616, 0.809, -1.315], [-0.332, -1.706, -0.315]]}

**FC(F)(F)/C=C\Cc1ccccc1**

Energy above the relaxed shape: 1.401 eV

{"atoms": ["F", "C", "F", "F", "C", "C", "C", "C", "C", "C", "C", "C", "C", "H", "H", "H", "H", "H", "H", "H", "H", "H"],
 "positions": [[1.066, 2.171, -1.951], [0.107, 1.821, -2.826], [0.57, 2.106, -4.047], [-0.93, 2.639, -2.597], [-0.26, 0.374, -2.726], [-0.788, -0.187, -1.639], [-1.094, 0.483, -0.333], [-0.339, -0.179, 0.795], [-0.994, -0.98, 1.727], [-0.286, -1.599, 2.753], [1.088, -1.42, 2.856], [1.537, -0.649, 1.914], [1.042, -0.007, 0.905], [-0.06, -0.204, -3.617], [-1.001, -1.249, -1.681], [-0.853, 1.542, -0.374], [-2.166, 0.4, -0.142], [-2.065, -1.117, 1.654], [-0.807, -2.214, 3.472], [1.64, -1.896, 3.655], [2.819, -0.475, 2.005], [1.558, 0.613, 0.183]],
 "forces": [[0.009, 0.0, 0.012], [0.003, -0.008, -0.014], [0.002, -0.006, 0.013], [-0.016, 0.009, 0.002], [0.0, -0.024, -0.026], [0.024, 0.009, 0.002], [-0.157, -0.041, 0.009], [-0.623, 0.334, -0.613], [-0.063, -0.017, -0.004], [-0.656, -0.499, 0.537], [-3.454, -2.508, 2.563], [11.709, 1.549, 0.873], [-3.657, 1.584, -3.12], [-0.007, 0.016, 0.02], [-0.008, -0.002, -0.001], [0.011, 0.017, 0.005], [-0.011, 0.011, -0.027], [0.01, 0.003, -0.001], [-0.149, -0.034, -0.001], [0.211, 0.237, -0.279], [-3.424, -0.468, -0.239], [0.245, -0.163, 0.289]]}